Conformers (computed, gas phase, atoms numbered as in the SMILES, hydrogens last, ±0.4 kJ/mol):

COC/N=C(/CCCl)OC:

{"conformer": "1", "shape": "C1-O2-C3-N4 -65°; O2-C3-N4-C5 -175°; N4-C5-C6-C7 -1°; C5-C6-C7-Cl8 180°; N4-C5-O9-C10 179°", "relative_energy_kj_per_mol": 0.00}
{"conformer": "2", "shape": "C1-O2-C3-N4 -66°; O2-C3-N4-C5 -175°; N4-C5-C6-C7 64°; C5-C6-C7-Cl8 66°; N4-C5-O9-C10 -176°", "relative_energy_kj_per_mol": 6.16}
{"conformer": "3", "shape": "C1-O2-C3-N4 180°; O2-C3-N4-C5 -180°; N4-C5-C6-C7 0°; C5-C6-C7-Cl8 180°; N4-C5-O9-C10 180°", "relative_energy_kj_per_mol": 7.28}
{"conformer": "4", "shape": "C1-O2-C3-N4 180°; O2-C3-N4-C5 -178°; N4-C5-C6-C7 66°; C5-C6-C7-Cl8 66°; N4-C5-O9-C10 -177°", "relative_energy_kj_per_mol": 13.78}
{"conformer": "5", "shape": "C1-O2-C3-N4 -178°; O2-C3-N4-C5 -74°; N4-C5-C6-C7 1°; C5-C6-C7-Cl8 179°; N4-C5-O9-C10 178°", "relative_energy_kj_per_mol": 14.07}

COC/N=C(\CCCl)OC:

{"conformer": "1", "shape": "C1-O2-C3-N4 67°; O2-C3-N4-C5 70°; N4-C5-C6-C7 119°; C5-C6-C7-Cl8 -64°; N4-C5-O9-C10 -3°", "relative_energy_kj_per_mol": 0.00}
{"conformer": "2", "shape": "C1-O2-C3-N4 66°; O2-C3-N4-C5 177°; N4-C5-C6-C7 116°; C5-C6-C7-Cl8 -63°; N4-C5-O9-C10 -2°", "relative_energy_kj_per_mol": 1.23}
{"conformer": "3", "shape": "C1-O2-C3-N4 65°; O2-C3-N4-C5 64°; N4-C5-C6-C7 -132°; C5-C6-C7-Cl8 61°; N4-C5-O9-C10 1°", "relative_energy_kj_per_mol": 1.66}
{"conformer": "4", "shape": "C1-O2-C3-N4 -65°; O2-C3-N4-C5 -175°; N4-C5-C6-C7 116°; C5-C6-C7-Cl8 -62°; N4-C5-O9-C10 -2°", "relative_energy_kj_per_mol": 2.33}
{"conformer": "5", "shape": "C1-O2-C3-N4 -67°; O2-C3-N4-C5 -74°; N4-C5-C6-C7 -99°; C5-C6-C7-Cl8 -179°; N4-C5-O9-C10 1°", "relative_energy_kj_per_mol": 4.10}

OOCC[C@@H]1CO1:

{"conformer": "1", "shape": "H8-O1-O2-C3 95°; O1-O2-C3-C4 -61°; O2-C3-C4-C5 -44°; C3-C4-C5-C6 148°; hydrogen bond O1-H···O7 1.98 Å", "relative_energy_kj_per_mol": 0.00}
{"conformer": "2", "shape": "H8-O1-O2-C3 118°; O1-O2-C3-C4 66°; O2-C3-C4-C5 61°; C3-C4-C5-C6 143°", "relative_energy_kj_per_mol": 8.44}
{"conformer": "3", "shape": "H8-O1-O2-C3 111°; O1-O2-C3-C4 179°; O2-C3-C4-C5 65°; C3-C4-C5-C6 141°", "relative_energy_kj_per_mol": 10.33}
{"conformer": "4", "shape": "H8-O1-O2-C3 -133°; O1-O2-C3-C4 72°; O2-C3-C4-C5 62°; C3-C4-C5-C6 143°", "relative_energy_kj_per_mol": 11.17}
{"conformer": "5", "shape": "H8-O1-O2-C3 -112°; O1-O2-C3-C4 -177°; O2-C3-C4-C5 180°; C3-C4-C5-C6 144°", "relative_energy_kj_per_mol": 12.28}

C=Cc1cc(S)n[nH]1:

{"conformer": "1", "shape": "C1-C2-C3-C4 180°; C4-C5-S6-H13 179°", "relative_energy_kj_per_mol": 0.00}
{"conformer": "2", "shape": "C1-C2-C3-C4 -1°; C4-C5-S6-H13 179°", "relative_energy_kj_per_mol": 0.40}
{"conformer": "3", "shape": "C1-C2-C3-C4 179°; C4-C5-S6-H13 0°", "relative_energy_kj_per_mol": 3.27}
{"conformer": "4", "shape": "C1-C2-C3-C4 0°; C4-C5-S6-H13 2°", "relative_energy_kj_per_mol": 3.62}

CC(=O)[C@@H](Br)CCF:

{"conformer": "1", "shape": "C1-C2-C4-Br5 78°; C2-C4-C6-C7 68°; C4-C6-C7-F8 59°", "relative_energy_kj_per_mol": 0.00}
{"conformer": "2", "shape": "C1-C2-C4-Br5 74°; C2-C4-C6-C7 175°; C4-C6-C7-F8 -59°", "relative_energy_kj_per_mol": 0.14}
{"conformer": "3", "shape": "C1-C2-C4-Br5 -72°; C2-C4-C6-C7 173°; C4-C6-C7-F8 -60°", "relative_energy_kj_per_mol": 6.00}
{"conformer": "4", "shape": "C1-C2-C4-Br5 -11°; C2-C4-C6-C7 -70°; C4-C6-C7-F8 57°", "relative_energy_kj_per_mol": 6.65}
{"conformer": "5", "shape": "C1-C2-C4-Br5 90°; C2-C4-C6-C7 83°; C4-C6-C7-F8 -52°", "relative_energy_kj_per_mol": 8.11}

c1ccc(OC[C@@H]2CC[C@H](Cc3ccnc4ccccc34)C2)cc1:

{"conformer": "1", "shape": "C3-C4-O5-C6 -178°; C4-O5-C6-C7 178°; O5-C6-C7-C8 -66°; C9-C10-C11-C12 -178°; C10-C11-C12-C13 103°", "relative_energy_kj_per_mol": 0.00}
{"conformer": "2", "shape": "C3-C4-O5-C6 3°; C4-O5-C6-C7 178°; O5-C6-C7-C8 -66°; C9-C10-C11-C12 179°; C10-C11-C12-C13 102°", "relative_energy_kj_per_mol": 0.00}
{"conformer": "3", "shape": "C3-C4-O5-C6 -178°; C4-O5-C6-C7 -180°; O5-C6-C7-C8 -178°; C9-C10-C11-C12 180°; C10-C11-C12-C13 101°", "relative_energy_kj_per_mol": 0.50}
{"conformer": "4", "shape": "C3-C4-O5-C6 2°; C4-O5-C6-C7 178°; O5-C6-C7-C8 -67°; C9-C10-C11-C12 68°; C10-C11-C12-C13 85°", "relative_energy_kj_per_mol": 3.45}
{"conformer": "5", "shape": "C3-C4-O5-C6 179°; C4-O5-C6-C7 -178°; O5-C6-C7-C8 177°; C9-C10-C11-C12 63°; C10-C11-C12-C13 82°", "relative_energy_kj_per_mol": 3.51}